# Calculated bonds broken and formed (gas phase, 298.15 K, bond dissociation enthalpies in kcal/mol, from a machine-learned potential, ±0.6 kcal/mol)

CCCC(=O)c1cccc(C(C)(C)C)c1 + Cl -> CCCC(=O)Cl + CC(C)(C)c1ccccc1
Broken: C-C in CCCC(=O)c1cccc(C(C)(C)C)c1 97.9, Cl-H in Cl 103.0
Formed: C-Cl in CCCC(=O)Cl 84.7, C-H in CC(C)(C)c1ccccc1 112.3
ΔH = 200.9 - 197.0 = 3.9 kcal/mol

NC(=O)c1cc(C=O)ccn1 + Br -> NBr + O=Cc1ccnc(C=O)c1
Broken: N-C in NC(=O)c1cc(C=O)ccn1 105.7, Br-H in Br 87.2
Formed: N-Br in NBr 52.1, C-H in O=Cc1ccnc(C=O)c1 93.7
ΔH = 192.9 - 145.8 = 47.1 kcal/mol

COC(=O)c1cc(CO)cc(S)n1 + O -> COC(=O)O + OCc1ccnc(S)c1
Broken: C-C in COC(=O)c1cc(CO)cc(S)n1 101.0, O-H in O 118.6
Formed: C-O in COC(=O)O 111.9, C-H in OCc1ccnc(S)c1 108.0
ΔH = 219.6 - 219.9 = -0.3 kcal/mol